One bond to hydrogen stretched or pressed: computed positions (Å) and forces (eV/Å, ±0.009); atoms in the order of the SMILES, hydrogens last

molecule	bond	relaxed length (Å)	length (Å)	force on H, away from its neighbour (eV/Å)	energy above the relaxed shape (eV)
N=C[N+](=O)[O-]	N1–H6	1.02	1.33	-5.00	1.06
CC/C=C/[C@@H](O)SC	C1–H11	1.09	0.97	6.37	0.37
O=C(/C=C\[C@@H](O)C1CC1)B(O)O	C4–H14	1.08	1.30	-4.08	0.54
C=CCCC(=O)OC(=O)Cc1ccc(N)cc1	C1–H19	1.08	0.96	6.72	0.38
C/C=N/C(=O)CCC	C8–H19	1.09	1.30	-3.96	0.53
C#CC[C@@H]1C(=O)N[C@H]1CCl	N7–H15	1.00	1.21	-4.96	0.62

# N=C[N+](=O)[O-]

7
positions, forces
N -0.08 0.14 -1.52 -4.27 -0.72 0.14
C 0.53 0.13 -0.43 -0.59 -0.12 0.06
N -0.16 -0.11 0.88 -0.14 -0.02 0.05
O 0.55 -0.10 1.86 -0.02 0.00 -0.01
O -1.36 -0.31 0.85 0.06 -0.01 0.12
H -1.37 -0.10 -1.30 4.94 0.86 -0.31
H 1.59 0.30 -0.29 0.02 0.01 -0.05

# CC/C=C/[C@@H](O)SC

20
positions, forces
C -0.75 0.93 -2.49 -4.83 -3.62 0.39
C -0.33 -0.49 -2.12 -0.12 -0.05 -0.01
C 0.44 -0.52 -0.83 0.01 0.01 0.02
C 0.04 -1.17 0.26 0.00 0.01 -0.02
C 0.77 -1.17 1.56 -0.02 0.01 -0.01
O 2.01 -0.53 1.41 0.01 0.00 -0.01
S -0.23 -0.42 2.89 -0.01 -0.01 0.02
C -0.52 1.21 2.18 -0.02 0.02 0.01
H -1.26 0.95 -3.45 -0.09 -0.06 0.02
H -1.41 1.35 -1.74 -0.09 -0.06 0.01
H 0.02 1.51 -2.56 5.09 3.80 -0.43
H 0.29 -0.90 -2.92 0.00 0.00 0.00
H -1.21 -1.13 -2.03 0.03 -0.02 0.00
H 1.37 0.04 -0.80 0.00 -0.01 0.01
H -0.89 -1.73 0.26 0.01 0.00 0.00
H 0.90 -2.20 1.91 0.00 -0.01 0.00
H 2.39 -0.44 2.29 0.01 0.00 0.01
H 0.42 1.68 1.93 0.01 0.00 0.00
H -1.15 1.14 1.30 -0.01 -0.01 -0.01
H -1.02 1.79 2.95 0.01 -0.01 -0.01

# O=C(/C=C\[C@@H](O)C1CC1)B(O)O

23
positions, forces
O -0.06 1.07 -1.31 0.00 0.01 0.00
C -1.22 1.05 -0.88 0.07 0.01 -0.01
C -1.64 0.26 0.29 -0.14 -0.11 0.19
C -0.84 -0.24 1.24 -1.58 -1.68 2.80
C 0.65 -0.19 1.30 -0.05 -0.17 0.30
O 0.97 0.08 2.66 0.04 0.02 -0.03
C 1.25 -1.50 0.87 -0.02 -0.03 0.01
C 2.70 -1.52 0.45 0.02 0.02 -0.01
C 1.61 -1.73 -0.56 -0.01 -0.02 -0.03
B -2.28 1.96 -1.68 -0.04 -0.03 0.03
O -3.58 1.95 -1.33 0.02 0.01 -0.02
O -1.80 2.72 -2.70 -0.02 0.01 -0.01
H -2.72 0.16 0.41 0.00 0.01 -0.01
H -1.39 -0.84 2.25 1.74 1.88 -3.18
H 1.03 0.60 0.65 -0.05 0.04 -0.03
H 1.90 -0.09 2.78 0.00 0.01 0.00
H 0.90 -2.36 1.44 0.00 0.02 -0.01
H 3.22 -0.57 0.43 0.00 0.01 0.00
H 3.30 -2.36 0.74 0.00 -0.01 0.00
H 1.48 -2.72 -0.96 0.00 0.02 0.01
H 1.41 -0.92 -1.25 0.00 -0.01 0.01
H -4.12 2.53 -1.88 0.00 0.00 0.01
H -0.86 2.56 -2.78 0.03 -0.01 0.00

# C=CCCC(=O)OC(=O)Cc1ccc(N)cc1

32
positions, forces
C 2.11 3.04 -0.14 -1.09 -5.54 3.28
C 2.64 1.88 -0.55 -0.08 -0.11 0.13
C 2.42 0.57 0.15 0.01 0.02 -0.02
C 1.68 -0.41 -0.74 -0.01 0.00 0.01
C 1.35 -1.69 -0.03 -0.01 0.00 0.00
O 1.62 -1.97 1.11 0.00 0.00 -0.01
O 0.70 -2.56 -0.86 0.01 0.02 0.01
C -0.26 -3.41 -0.33 -0.01 -0.06 -0.04
O -0.40 -4.50 -0.81 0.00 0.04 0.02
C -1.16 -2.82 0.74 0.01 0.03 0.00
C -1.47 -1.36 0.52 0.01 -0.03 0.02
C -2.10 -0.94 -0.66 0.00 0.01 -0.01
C -2.33 0.40 -0.90 -0.01 -0.03 -0.01
C -1.94 1.37 0.02 0.00 0.04 0.00
N -2.21 2.72 -0.20 0.00 -0.02 0.01
C -1.33 0.96 1.21 0.00 -0.02 0.01
C -1.10 -0.39 1.44 -0.01 0.03 -0.03
H 1.50 3.09 0.75 0.02 -0.09 0.00
H 2.27 3.85 -0.62 1.10 5.72 -3.36
H 3.25 1.86 -1.44 0.01 0.01 -0.02
H 3.38 0.14 0.45 0.01 -0.01 0.00
H 1.85 0.73 1.07 0.01 0.00 -0.02
H 0.72 0.01 -1.07 0.00 0.00 0.00
H 2.24 -0.65 -1.64 0.00 0.00 -0.01
H -0.66 -2.96 1.70 0.00 0.00 0.01
H -2.06 -3.43 0.74 0.00 0.00 0.00
H -2.39 -1.67 -1.40 0.00 0.00 0.00
H -2.81 0.71 -1.82 0.00 0.00 -0.01
H -1.59 3.36 0.28 -0.01 0.00 0.00
H -2.31 2.97 -1.17 0.00 0.00 0.00
H -1.03 1.69 1.95 0.00 0.01 0.00
H -0.60 -0.69 2.36 0.01 -0.01 0.01

# C/C=N/C(=O)CCC

19
positions, forces
C 0.03 0.40 3.63 -0.01 0.02 0.04
C -0.23 0.54 2.17 -0.01 0.00 -0.02
N 0.71 0.51 1.31 0.01 -0.01 0.01
C 0.33 0.70 -0.04 -0.06 0.08 0.01
O -0.39 1.61 -0.39 0.03 -0.05 0.01
C 0.97 -0.28 -0.98 -0.05 -0.04 0.03
C 0.40 -0.25 -2.39 -0.05 0.03 -0.23
C -1.02 -0.79 -2.45 -1.12 0.04 -3.15
H -0.37 1.27 4.15 0.01 -0.02 -0.02
H -0.49 -0.47 4.02 0.00 0.01 -0.01
H 1.09 0.31 3.82 0.00 0.00 0.00
H -1.27 0.66 1.85 0.00 0.00 0.00
H 2.04 -0.05 -0.98 0.00 0.00 -0.02
H 0.89 -1.28 -0.54 0.01 -0.01 0.01
H 1.04 -0.84 -3.04 0.00 0.01 0.01
H 0.42 0.77 -2.75 0.00 -0.02 0.01
H -1.06 -1.82 -2.09 -0.06 0.00 -0.20
H -1.69 -0.19 -1.84 -0.08 0.03 -0.19
H -1.48 -0.78 -3.67 1.35 -0.06 3.72

# C#CC[C@@H]1C(=O)N[C@H]1CCl

18
positions, forces
C -0.95 -1.31 -2.80 0.00 0.01 -0.05
C -0.97 -1.41 -1.60 0.01 0.00 0.02
C -0.95 -1.48 -0.14 -0.04 0.03 0.03
C 0.19 -0.66 0.43 0.03 0.14 0.01
C 0.13 -0.42 1.95 -0.03 0.00 0.30
O 0.10 -1.13 2.92 0.01 -0.02 -0.04
N 0.09 0.93 1.78 -0.57 3.51 2.99
C 0.07 0.89 0.31 -0.02 0.08 -0.12
C 1.23 1.58 -0.36 0.02 -0.01 0.05
Cl 1.12 3.34 -0.09 0.00 0.01 -0.01
H -0.94 -1.25 -3.86 0.00 0.00 0.02
H -1.90 -1.11 0.25 0.01 0.00 0.00
H -0.85 -2.51 0.19 0.01 -0.01 0.00
H 1.15 -1.04 0.10 -0.01 0.02 0.03
H -0.06 1.85 2.55 0.62 -3.76 -3.17
H -0.87 1.22 -0.11 -0.01 0.00 -0.01
H 1.21 1.41 -1.43 0.00 0.00 -0.03
H 2.17 1.25 0.06 -0.02 0.01 -0.01